Proton affinities of O=C=Cc1ccco1 (calculated, isolated molecules, 298.15 K, ±1.9 kJ/mol)

{"ion_formed": "[OH+]=C=Cc1ccco1", "atom": "O", "proton_affinity_kj_per_mol": 683}